Geometry and vibrations (calculated, isolated molecules, Å, at the energy minimum)

CC(C)(C)/C=N\C(=O)CO, C7H13NO2

23
CC(C)(C)/C=N\C(=O)CO C7H13NO2
H 0.2325 1.4296 1.8445
C -1.1855 1.6793 -0.5219
O -0.6749 -3.3848 1.5410
C 0.4306 0.0070 -1.3058
H 1.2832 0.1080 1.3420
H 1.1133 2.9999 0.1870
C 0.1293 -2.8575 0.5257
C -0.6426 -1.8408 -0.2875
H -1.3522 2.5187 0.1543
H 0.4751 -3.6354 -0.1616
H -1.5751 -3.1020 1.3317
H -1.2798 2.0454 -1.5449
C 0.3184 0.5834 1.1628
N 0.0826 -1.2130 -1.2844
H 2.2744 1.7813 -0.3443
O -1.8420 -1.7139 -0.1460
H 1.0125 -2.3786 0.9532
H -1.9537 0.9269 -0.3527
H 1.2124 2.5658 -1.5197
C 1.2690 2.1725 -0.5043
C 0.2109 1.0933 -0.2725
H -0.4736 -0.1172 1.4192
H 0.9353 0.3322 -2.2161

Vibrational wavenumbers, cm⁻¹: 42, 60, 104, 156, 166, 219, 258, 277, 281, 303, 349, 359, 388, 407, 428, 521, 553, 659, 668, 774, 865, 929, 945, 954, 962, 969, 1038, 1060, 1065, 1119, 1194, 1246, 1253, 1255, 1299, 1319, 1402, 1406, 1423, 1442, 1463, 1486, 1493, 1495, 1501, 1512, 1518, 1531, 1735, 1747, 3026, 3030, 3032, 3040, 3072, 3086, 3105, 3108, 3110, 3118, 3130, 3134, 3725
Zero-point energy: 5.351 eV
Entropy at 298.15 K (vibrations below 60 cm^-1 counted as 60): 437.8 J/(mol K)
Rotational constants (GHz): 2.493, 0.772, 0.757

CS(=O)(=O)c1ccc(F)cc1, C7H7FO2S

18
CS(=O)(=O)c1ccc(F)cc1 C7H7FO2S
H 0.7312 -0.9463 2.5253
C -1.4236 1.7997 -0.2063
O 2.4445 -1.2953 -0.5060
S 1.8202 -0.4733 0.4879
H -1.8790 2.7087 0.1562
H 0.6961 -2.3391 1.3932
C -2.0168 1.1006 -1.2443
H 0.2718 1.8376 1.1197
C 1.2942 -1.5302 1.8028
F -3.1536 1.5751 -1.7666
C 0.3111 0.1397 -0.1867
C -0.2962 -0.5465 -1.2336
C -0.2394 1.3099 0.3276
C -1.4803 -0.0614 -1.7727
O 2.5197 0.6309 1.0753
H 2.2056 -1.9183 2.2526
H -1.9777 -0.5567 -2.5926
H 0.1720 -1.4349 -1.6318

Vibrational wavenumbers, cm⁻¹: 42, 85, 163, 203, 219, 280, 313, 356, 384, 420, 452, 486, 522, 546, 637, 645, 719, 781, 837, 840, 860, 971, 975, 979, 990, 1033, 1111, 1118, 1174, 1192, 1271, 1316, 1325, 1352, 1381, 1434, 1460, 1462, 1535, 1640, 1644, 3060, 3166, 3176, 3207, 3208, 3222, 3223
Zero-point energy: 3.560 eV
Entropy at 298.15 K (vibrations below 60 cm^-1 counted as 60): 409.9 J/(mol K)
Rotational constants (GHz): 2.561, 0.552, 0.505

COCC(=O)CCC(=O)c1ccc(F)cc1, C12H13FO3

29
COCC(=O)CCC(=O)c1ccc(F)cc1 C12H13FO3
C -1.7612 2.9925 0.7477
C 1.9741 -1.3228 -1.5066
C 0.6733 -0.1785 0.2673
C 2.5050 -3.6382 -1.3724
H 3.1015 -2.3955 -3.0055
H 1.8183 -4.7210 0.3352
H 0.7166 -0.6003 2.3616
H -2.6386 1.9481 -1.5206
H 0.7375 -2.7201 1.3298
H -0.8036 -0.9871 1.5692
H -1.8161 3.5358 1.6945
C 1.8524 -3.7623 -0.1596
O -2.8556 3.3731 -0.0237
C 1.2533 -2.6334 0.3848
O -2.4682 0.7039 0.6169
O 0.6960 0.8657 -0.3571
C 2.5797 -2.4381 -2.0613
H -1.0061 1.0493 3.0098
C -1.6882 1.5121 1.0636
C -2.7024 3.0277 -1.3891
C -0.5738 1.1027 2.0080
H -3.5784 3.4059 -1.9068
H -1.8060 3.4980 -1.8038
C -0.0027 -0.2475 1.6203
H 2.0045 -0.3682 -2.0110
C 1.3081 -1.4085 -0.2813
F 3.0865 -4.7211 -1.9035
H 0.2020 1.8676 2.0224
H -0.8079 3.2604 0.2713

Vibrational wavenumbers, cm⁻¹: 24, 29, 35, 65, 97, 109, 130, 140, 170, 230, 268, 293, 301, 325, 371, 404, 420, 447, 464, 489, 504, 563, 604, 640, 676, 719, 738, 830, 833, 841, 856, 881, 959, 966, 983, 996, 1012, 1027, 1032, 1056, 1110, 1115, 1173, 1175, 1184, 1218, 1232, 1245, 1272, 1273, 1322, 1326, 1333, 1375, 1394, 1414, 1443, 1453, 1458, 1466, 1487, 1496, 1521, 1550, 1639, 1653, 1735, 1788, 2984, 3010, 3047, 3054, 3065, 3095, 3095, 3108, 3149, 3204, 3208, 3221, 3222
Zero-point energy: 6.251 eV
Entropy at 298.15 K (vibrations below 60 cm^-1 counted as 60): 526.4 J/(mol K)
Rotational constants (GHz): 1.387, 0.205, 0.192

O/N=C(\OC(F)(F)F)n1cncn1, C4H3F3N4O2

16
O/N=C(\OC(F)(F)F)n1cncn1 C4H3F3N4O2
N 1.4118 -0.8482 0.9421
H -3.3792 1.2941 0.7294
N -1.8291 0.3009 0.6323
C -0.1665 -1.9645 -0.1581
O -2.4667 1.5244 0.5373
N 0.7932 -2.8336 0.0348
C -0.5795 0.4048 0.4334
O 0.0872 1.5841 0.3201
H -1.1044 -2.1221 -0.6598
F 1.5560 1.1485 -1.3076
C 1.7300 -2.1031 0.7105
C 0.5489 1.9177 -0.9234
F 0.9581 3.1628 -0.8620
H 2.6706 -2.5108 1.0350
F -0.4103 1.8095 -1.8358
N 0.1800 -0.7648 0.3715

Vibrational wavenumbers, cm⁻¹: 18, 48, 71, 94, 154, 190, 250, 326, 354, 426, 445, 453, 516, 572, 611, 634, 655, 683, 752, 835, 876, 916, 927, 964, 1007, 1023, 1140, 1179, 1220, 1238, 1257, 1299, 1319, 1323, 1409, 1419, 1501, 1554, 1736, 3278, 3282, 3831
Zero-point energy: 2.590 eV
Entropy at 298.15 K (vibrations below 60 cm^-1 counted as 60): 439.0 J/(mol K)
Rotational constants (GHz): 1.268, 0.671, 0.512

C#CC1C=CNC=C1, C7H7N

15
C#CC1C=CNC=C1 C7H7N
H 0.0178 0.5149 2.7987
H -1.1192 -1.2202 1.5317
C 0.7978 0.2525 -0.9547
H 1.4145 2.0331 1.6955
H -3.2343 -1.1780 -2.3860
C 1.3670 1.1699 -0.1677
H 2.0002 1.9471 -0.5680
C -0.3799 -0.6001 1.0481
H 0.4480 -1.8143 -0.5124
N 1.2112 1.1793 1.2122
C -1.3168 -0.9841 -1.1925
C -2.3364 -1.0881 -1.8276
C -0.0769 -0.8561 -0.4118
C 0.2361 0.3523 1.7540
H 0.9708 0.2918 -2.0194

Vibrational wavenumbers, cm⁻¹: 52, 145, 219, 385, 409, 420, 498, 530, 624, 633, 640, 654, 731, 743, 886, 941, 948, 967, 992, 1031, 1064, 1143, 1226, 1244, 1316, 1325, 1392, 1453, 1510, 1685, 1740, 2168, 2970, 3202, 3203, 3221, 3222, 3465, 3670
Zero-point energy: 3.265 eV
Entropy at 298.15 K (vibrations below 60 cm^-1 counted as 60): 352.0 J/(mol K)
Rotational constants (GHz): 4.809, 1.553, 1.269

CCOc1ccc(CCO)cc1, C10H14O2

26
CCOc1ccc(CCO)cc1 C10H14O2
O -3.7130 1.0247 -0.7855
C 3.2376 -3.3104 0.7235
H -0.5682 2.2554 1.7043
C 2.2522 -2.4303 -0.0030
H 3.5930 -4.0972 0.0601
C 0.9512 -0.4973 0.4489
H 4.0910 -2.7260 1.0601
O 1.8274 -1.4284 0.9095
C -0.8386 1.5363 -0.3040
H -1.8642 2.7125 -1.7651
C 0.4227 -0.4765 -0.8368
H -3.0665 0.3404 -0.5914
H -1.5613 3.5502 -0.2433
H 0.6877 -1.2288 -1.5633
H 2.7690 -3.7709 1.5904
C -3.2434 2.2266 -0.2029
H -3.9525 2.9987 -0.4952
H -0.8671 0.5518 -2.2022
H -3.2506 2.1540 0.8896
C -0.2970 1.4914 0.9864
C -0.4657 0.5396 -1.1968
H 1.3886 -3.0074 -0.3446
H 1.0090 0.4650 2.3551
C 0.5848 0.4953 1.3618
C -1.8417 2.5903 -0.6818
H 2.7156 -1.9591 -0.8740

Vibrational wavenumbers, cm⁻¹: 40, 47, 86, 119, 134, 164, 210, 255, 313, 331, 351, 385, 423, 433, 479, 534, 582, 646, 734, 742, 819, 834, 840, 846, 882, 944, 948, 962, 978, 1032, 1051, 1093, 1094, 1130, 1152, 1190, 1195, 1200, 1226, 1236, 1284, 1311, 1334, 1346, 1368, 1386, 1404, 1426, 1433, 1456, 1483, 1494, 1510, 1516, 1530, 1555, 1628, 1665, 3008, 3013, 3042, 3053, 3056, 3096, 3105, 3134, 3141, 3171, 3175, 3205, 3219, 3808
Zero-point energy: 6.076 eV
Entropy at 298.15 K (vibrations below 60 cm^-1 counted as 60): 454.6 J/(mol K)
Rotational constants (GHz): 2.660, 0.393, 0.371